## Computed conformers (gas phase, atoms numbered as in the SMILES, hydrogens last, from a machine-learned potential, ±0.4 kJ/mol)

### CC(=O)CCSSC[N+](=O)[O-]

conformer	shape	ΔE (kJ/mol)
1	C1-C2-C4-C5 171°; C2-C4-C5-S6 -63°; C4-C5-S6-S7 -86°; C5-S6-S7-C8 103°; S6-S7-C8-N9 -75°	0.0
2	C1-C2-C4-C5 180°; C2-C4-C5-S6 173°; C4-C5-S6-S7 62°; C5-S6-S7-C8 -102°; S6-S7-C8-N9 81°	2.5
3	C1-C2-C4-C5 -148°; C2-C4-C5-S6 76°; C4-C5-S6-S7 -124°; C5-S6-S7-C8 83°; S6-S7-C8-N9 62°	3.3
4	C1-C2-C4-C5 158°; C2-C4-C5-S6 -88°; C4-C5-S6-S7 46°; C5-S6-S7-C8 77°; S6-S7-C8-N9 65°	3.3
5	C1-C2-C4-C5 -94°; C2-C4-C5-S6 178°; C4-C5-S6-S7 -56°; C5-S6-S7-C8 -83°; S6-S7-C8-N9 71°	6.3

### CC(=O)CC(=O)CBr

conformer	shape	ΔE (kJ/mol)
1	C1-C2-C4-C5 -166°; C2-C4-C5-O6 106°; C4-C5-C7-Br8 -65°	0.0
2	C1-C2-C4-C5 -98°; C2-C4-C5-O6 92°; C4-C5-C7-Br8 -73°	0.6
3	C1-C2-C4-C5 81°; C2-C4-C5-O6 -29°; C4-C5-C7-Br8 56°	5.0

### C=CO[C@H](Br)/C=C/[SiH3]

conformer	shape	ΔE (kJ/mol)
1	C1-C2-O3-C4 7°; C2-O3-C4-Br5 -78°; O3-C4-C6-C7 1°	0.0
2	C1-C2-O3-C4 6°; C2-O3-C4-Br5 -78°; O3-C4-C6-C7 -131°	1.1
3	C1-C2-O3-C4 -169°; C2-O3-C4-Br5 -71°; O3-C4-C6-C7 3°	3.3
4	C1-C2-O3-C4 -178°; C2-O3-C4-Br5 -72°; O3-C4-C6-C7 -133°	4.4
5	C1-C2-O3-C4 173°; C2-O3-C4-Br5 61°; O3-C4-C6-C7 -8°	7.2

### COCBc1ccc(Cl)cc1

conformer	shape	ΔE (kJ/mol)
1	C1-O2-C3-B4 -180°; O2-C3-B4-C5 -1°; C3-B4-C5-C6 1°	0.0
2	C1-O2-C3-B4 180°; O2-C3-B4-C5 -180°; C3-B4-C5-C6 1°	7.3
3	C1-O2-C3-B4 -78°; O2-C3-B4-C5 -10°; C3-B4-C5-C6 171°	7.7
4	C1-O2-C3-B4 -72°; O2-C3-B4-C5 -180°; C3-B4-C5-C6 -3°	12.2

### CC(C)(CC(N)=O)c1ncc(O)cc1[C@H](O)c1nccnn1

conformer	shape	ΔE (kJ/mol)
1	C1-C2-C4-C5 -71°; C2-C4-C5-N6 -100°; C4-C5-N6-H31 15°; C1-C2-C8-N9 -172°; C10-C11-O12-H34 -176°	0.0
2	C1-C2-C4-C5 -174°; C2-C4-C5-N6 -97°; C4-C5-N6-H31 11°; C1-C2-C8-N9 -113°; C10-C11-O12-H34 -179°	5.4
3	C1-C2-C4-C5 -45°; C2-C4-C5-N6 -84°; C4-C5-N6-H31 176°; C1-C2-C8-N9 131°; C10-C11-O12-H34 0°; hydrogen bond N6-H···N9 2.10 Å	11.8
4	C1-C2-C4-C5 -147°; C2-C4-C5-N6 -88°; C4-C5-N6-H31 169°; C1-C2-C8-N9 -134°; C10-C11-O12-H34 1°; hydrogen bond O16-H···O7 1.81 Å	12.1
5	C1-C2-C4-C5 -178°; C2-C4-C5-N6 95°; C4-C5-N6-H31 -7°; C1-C2-C8-N9 -144°; C10-C11-O12-H34 -1°; hydrogen bond N6-H···N22 2.20 Å	16.5

### CP(C)[C@H]1C(=O)OC[C@H]1CF

conformer	shape	ΔE (kJ/mol)
1	C1-P2-C4-C5 -36°; C8-C9-C10-F11 -62°	0.0
2	C1-P2-C4-C5 67°; C8-C9-C10-F11 -65°	3.4
3	C1-P2-C4-C5 57°; C8-C9-C10-F11 -173°	4.8
4	C1-P2-C4-C5 69°; C8-C9-C10-F11 52°	6.9
5	C1-P2-C4-C5 62°; C8-C9-C10-F11 -179°	12.1